**Reaction thermochemistry, calculated (gas phase, 298.15 K, from a machine-learned potential, ±0.03 eV)**

| reaction | type | reaction enthalpy (eV) | Gibbs energy of reaction (eV) |
| --- | --- | --- | --- |
| COc1nc2ccc(N)cc2[nH]1 + ClCl (chlorine) ⇌ COc1nc2c(Cl)cc(N)cc2[nH]1 + Cl (hydrogen chloride) | chlorination of the aromatic ring | -1.247 | -1.226 |